**Heats of reaction, computed (isolated molecules, 298.15 K, machine-learned potential, ±3 kJ/mol)**

reaction: heat of reaction (kJ/mol) | ΔG (kJ/mol)
CC(=O)OC(CCl)CC1CC1 + O ⇌ CC(=O)O + OC(CCl)CC1CC1: 10.0 | 2.5
CC(=O)OC(CCl)CC1CC1 + ClCl ⇌ CC(=O)OC(CCl)CC1(Cl)CC1 + Cl: -127.1 | -122.5
CC(=O)OC(CCl)CC1CC1 + O ⇌ CC(=O)OC(CO)CC1CC1 + Cl: 22.5 | 24.1
CC(=O)OC(CCl)CC1CC1 + C ⇌ CC(=O)OCCCl + CCC1CC1: 30.4 | 19.0
CC(=O)OC(CCl)CC1CC1 ⇌ C=C(CC1CC1)OC(C)=O + Cl: 63.9 | 18.8
CC(=O)OC(CCl)CC1CC1 + [H][H] ⇌ CCCCC(CCl)OC(C)=O: -149.1 | -119.0
CC(=O)OC(CCl)CC1CC1 + C ⇌ CC(=O)OC(C)CC1CC1 + CCl: 14.6 | 7.2
CC(=O)OC(CCl)CC1CC1 + ClCl ⇌ CC(=O)OC(Cl)(CCl)CC1CC1 + Cl: -112.2 | -107.1